# Electron affinities of radicals, calculated (isolated molecules, 298.15 K, ±1.9 kJ/mol)

radical: anion | electron affinity (kJ/mol)
- CC=CC[O]: CC=CC[O-] | 184.1
- CC([O])C(O)C1CC1: CC([O-])C(O)C1CC1 | 245.7
- CC(O)C([O])C1CC1: CC(O)C([O-])C1CC1 | 250.3
- CC(C)(C)C[N]C(=O)OCS: CC(C)(C)C[N-]C(=O)OCS | 287.8
- CC(C)(C)CNC(=O)OC[S]: CC(C)(C)CNC(=O)OC[S-] | 227.8